Geometry (computed, isolated molecules, Å, at the energy minimum)

44
C15H25NOS2
C 2.973 -2.343 0.560
H -0.508 3.242 -3.799
H -1.692 1.986 -4.036
H -4.385 3.420 -2.150
H -2.766 -0.325 -0.919
C 2.818 -1.739 1.957
C -3.632 1.556 -1.429
C 2.618 -2.922 2.902
H 0.069 0.895 -2.956
H 0.366 -0.479 -1.196
S 3.857 -3.914 0.740
H -3.555 1.959 -0.415
H 3.746 -1.224 2.223
H 2.089 0.297 3.742
C -1.204 2.591 -3.268
N -0.311 0.005 -0.628
H 1.981 0.088 1.265
C 0.502 -1.449 1.167
C -0.381 1.687 -2.349
C 3.693 -3.942 2.558
H -2.520 0.103 -2.607
H -1.926 3.784 -1.604
H 0.903 -1.002 3.910
C -0.486 -0.418 0.639
H 0.432 0.513 3.153
H 1.632 -3.361 2.739
H -4.605 1.065 -1.489
C -2.278 3.437 -2.580
H 4.650 -3.672 3.001
O -1.345 0.033 1.385
H -0.057 -2.068 1.867
H 3.430 -4.949 2.872
H -3.893 2.322 -3.420
S 1.268 -2.513 -0.100
H 3.541 -1.704 -0.110
C -1.155 1.041 -1.204
C -3.611 2.703 -2.434
C 1.247 -0.199 3.259
H 0.446 2.253 -1.916
C -2.538 0.504 -1.589
H -1.308 1.772 -0.408
C 1.662 -0.744 1.900
H 2.688 -2.618 3.945
H -2.451 4.333 -3.178

Structure: C[C@H]1[C@H]2CCS[C@H]2S[C@@H]1C(=O)NC1CCCCCC1

44
C15H25NOS2
C -1.089 2.444 0.557
H -0.195 -5.818 -0.974
H 2.252 6.343 -0.429
C 1.999 5.758 0.452
C -0.554 -1.827 -0.103
H -0.430 -1.554 2.003
C -0.147 -2.321 1.279
H 0.712 -3.164 -1.238
C -0.859 -5.190 -0.376
H 2.108 6.385 1.333
H -1.554 3.325 0.998
H 1.018 -0.383 0.138
N 0.156 -0.580 -0.347
H -0.509 -3.794 2.767
C -1.305 -3.988 -1.210
S 3.194 4.354 0.561
H -0.994 3.203 -1.440
C -0.728 -3.667 1.706
H -0.461 1.975 1.314
C -0.303 0.348 -1.205
O -1.331 0.221 -1.856
C -0.297 2.833 -0.686
H -0.157 -5.742 1.567
H -0.074 5.849 -0.196
H -1.738 -5.801 -0.157
S 2.184 1.634 -0.595
H -2.262 -3.615 -0.835
C -0.325 -2.816 -1.249
H 0.593 1.830 -2.389
H 0.909 -4.644 0.736
C 0.589 5.160 0.327
H -1.879 1.742 0.297
H -1.818 -3.654 1.619
H -1.619 -1.582 -0.102
C 0.482 1.647 -1.322
H 1.511 2.855 1.350
C 1.873 3.136 0.363
H -0.470 -2.257 -2.173
H -1.503 -4.331 -2.226
C 0.798 3.860 -0.427
H 1.246 4.109 -1.395
H 0.172 4.967 1.316
H 0.946 -2.398 1.312
C -0.145 -4.853 0.935

Structure: C[C@H]1[C@H]2CCS[C@@H]2S[C@H]1C(=O)NC1CCCCCC1

15
C4H7F2NO
H 2.956 0.663 -1.167
H -3.173 0.908 0.629
H -3.283 -0.863 0.677
N 0.627 0.851 0.039
C 2.543 -0.290 -0.844
H -0.907 1.657 1.111
H -2.542 0.009 2.034
F 3.085 -0.596 0.362
C 1.042 -0.289 -0.756
H 0.716 -1.244 -0.340
H 0.644 -0.210 -1.770
F 2.943 -1.256 -1.716
C -2.678 -0.007 0.953
O -1.428 -0.167 0.288
C -0.545 0.833 0.501

Structure: CO/C=N\CC(F)F

23
C8H14O
H -0.749 3.038 0.736
H -0.139 -0.419 -1.388
H 2.789 -2.249 1.507
C -0.891 2.766 -0.311
H 1.036 -0.269 1.425
H -1.162 0.574 1.332
H 2.104 -1.225 -1.303
H 3.075 -0.364 -0.122
C -2.403 -0.752 0.275
H -2.133 -1.642 0.874
C -1.859 1.599 -0.442
H 1.841 -3.128 0.311
C 2.250 -1.072 -0.233
C -0.105 -0.213 -0.321
H 0.086 2.517 -0.723
H -2.021 1.356 -1.493
O -3.442 -0.716 -0.337
C 1.010 -0.481 0.359
H -2.836 1.869 -0.042
C -1.364 0.350 0.278
H 3.548 -2.794 0.014
H -1.266 3.643 -0.835
C 2.631 -2.389 0.438

Structure: CC/C=C/[C@H](C=O)CC

23
C8H14O
H -2.347 0.600 0.931
C 2.056 -0.068 1.038
H 1.997 -0.310 2.101
C -2.588 -0.040 -1.870
H 3.004 1.853 1.350
H -0.587 0.715 -1.593
H -3.566 0.025 -1.395
C -1.470 0.377 0.330
C 0.877 -2.190 0.356
C 2.136 1.438 0.841
H 0.057 -2.675 -0.207
O 1.693 -2.853 0.946
C -1.558 0.791 -1.106
C 0.850 -0.676 0.329
H -2.688 0.306 -2.898
H -0.558 -0.477 1.995
H 1.247 1.933 1.229
C -0.454 -0.241 0.940
H -1.847 1.843 -1.148
H -2.297 -1.090 -1.888
H 2.960 -0.551 0.668
H 2.220 1.688 -0.218
H 0.863 -0.399 -0.730

Structure: CC/C=C\[C@H](C=O)CC